Conformers (computed, gas phase, atoms numbered as in the SMILES, hydrogens last, from a machine-learned potential, ±0.4 kJ/mol)

C[C@H]1CCC[C@H]1C(=O)[C@H]1CC[C@@H]2CCCC[C@@H]21:

conformer: shape, ΔE (kJ/mol)
1: C5-C6-C7-O8 33°; C6-C7-C9-C10 72°; C11 on C12 equatorial; C9 on C17 axial, 0.00
2: C5-C6-C7-O8 12°; C6-C7-C9-C10 76°; C11 on C12 axial; C9 on C17 equatorial, 3.61
3: C5-C6-C7-O8 62°; C6-C7-C9-C10 -55°; C11 on C12 equatorial; C9 on C17 axial, 5.21
4: C5-C6-C7-O8 44°; C6-C7-C9-C10 171°; C11 on C12 axial; C9 on C17 equatorial, 5.40
5: C5-C6-C7-O8 38°; C6-C7-C9-C10 -129°; C11 on C12 equatorial; C9 on C17 axial, 15.18

C[C@H]1CCC[C@@H]1C(=O)[C@@H]1CC[C@H]2CCCC[C@H]21:

1: C5-C6-C7-O8 -99°; C6-C7-C9-C10 -159°; C11 on C12 axial; C9 on C17 equatorial, 0.00
2: C5-C6-C7-O8 -105°; C6-C7-C9-C10 -132°; C11 on C12 equatorial; C9 on C17 axial, 1.62
3: C5-C6-C7-O8 -48°; C6-C7-C9-C10 -71°; C11 on C12 axial; C9 on C17 equatorial, 3.26
4: C5-C6-C7-O8 137°; C6-C7-C9-C10 -150°; C11 on C12 axial; C9 on C17 equatorial, 4.69

C[C@H]1CCC[C@H]1[C@H](C)c1cnn[nH]1:

1: C5-C6-C7-C8 -60°; C6-C7-C9-C10 -121°, 0.00
2: C5-C6-C7-C8 -59°; C6-C7-C9-C10 33°, 4.16
3: C5-C6-C7-C8 -45°; C6-C7-C9-C10 43°, 11.33
4: C5-C6-C7-C8 176°; C6-C7-C9-C10 109°, 12.37
5: C5-C6-C7-C8 55°; C6-C7-C9-C10 -72°, 13.78